Computed geometry (isolated molecules, Å, at the energy minimum)

34
C10H21NOSi
H -4.194 -2.411 -0.064
C -0.547 -0.612 0.472
C -1.845 -1.394 0.686
H 2.476 2.466 1.534
H 2.174 0.818 2.075
C -2.180 1.015 0.688
Si 2.332 0.956 -0.402
N -0.984 0.671 -0.093
H -2.981 -3.695 0.117
H 4.557 0.035 0.213
H 0.850 1.788 1.400
C 0.484 -1.302 -0.373
H 2.263 -1.375 -1.398
C 1.912 1.557 1.317
H -1.726 -2.228 1.386
C -2.803 -0.312 1.196
C 4.191 0.758 -0.518
C 1.782 2.205 -1.677
H -2.861 -0.328 2.284
H 2.291 3.158 -1.524
H -3.496 -3.176 -1.504
H 2.008 1.863 -2.688
C 1.633 -0.741 -0.777
H 4.489 0.409 -1.508
H -1.259 0.483 -1.052
H 0.708 2.370 -1.599
H 0.239 -2.315 -0.673
H -0.134 -0.399 1.465
O -2.245 -1.891 -0.580
C -3.284 -2.839 -0.493
H -2.865 1.602 0.081
H -3.808 -0.473 0.809
H -1.875 1.631 1.535
H 4.699 1.706 -0.334

Structure: CO[C@@H]1CCN[C@@H]1/C=C\[Si](C)(C)C

34
C10H21NOSi
H 1.359 2.962 2.343
H 3.895 1.781 0.984
C 0.267 -0.488 -0.211
H -2.453 0.677 0.183
C -0.485 -0.544 -1.513
H 1.755 2.084 3.819
C -1.975 -0.841 -1.260
C 1.004 0.546 0.212
H -0.710 0.543 -3.184
Si 1.897 0.593 1.841
O -2.623 -1.256 -2.453
H 0.166 -1.376 0.410
H 1.066 1.391 -0.473
C -1.593 1.522 -1.638
C 1.631 -1.016 2.753
H -2.743 -3.256 -1.936
H -3.560 0.614 -1.193
H -1.342 -2.827 -2.940
H 2.141 -0.991 3.718
N -0.485 0.735 -2.217
H 0.573 -1.200 2.943
H -2.112 2.053 -2.432
C 3.722 0.859 1.541
H 4.269 0.932 2.483
H 2.027 -1.863 2.192
C -2.398 -2.614 -2.753
H -0.036 -1.312 -2.147
H 0.170 1.883 3.069
H -2.135 -1.591 -0.477
H -2.965 -2.843 -3.650
H 4.149 0.037 0.965
H -1.193 2.263 -0.947
C -2.518 0.532 -0.894
C 1.233 2.012 2.863

Structure: CO[C@@H]1CCN[C@H]1/C=C/[Si](C)(C)C